**Calculated heats of reaction (gas phase, 298.15 K, from a machine-learned potential, ±3 kJ/mol)**

reaction	type	heat of reaction (kJ/mol)
CC(=O)NCC(C)(C)[N+](=O)[O-] + C -> CC + CC(C)(CNC=O)[N+](=O)[O-]	exchange of groups with methane	38.0
CC(=O)NCC(C)(C)[N+](=O)[O-] + 3 [H][H] -> CC(=O)NCC(C)(C)N + 2 O	reduction of the nitro group with hydrogen	-429.7
CC(C)c1cccc(C(=O)O)n1 -> CC(C)c1ccccn1 + O=C=O	loss of carbon dioxide	-10.3
CC(C)c1cccc(C(=O)O)n1 + CO -> COC(=O)c1cccc(C(C)C)n1 + O	esterification with methanol	-6.8
CC(C)c1nc(CO)co1 + ClCl -> CC(CCl)c1nc(CO)co1 + Cl	chlorination of a saturated carbon	-114.8
CC(C)c1nc(CO)co1 + C -> CC + CCc1nc(CO)co1	exchange of groups with methane	17.8
Fc1cccs1 + O[N+](=O)[O-] -> O=[N+]([O-])c1csc(F)c1 + O	nitration of the aromatic ring with nitric acid	-117.3
Fc1cccs1 + O[N+](=O)[O-] -> O=[N+]([O-])c1ccsc1F + O	nitration of the aromatic ring with nitric acid	-101.4
COc1coc(O)n1 + ClCl -> COc1nc(O)oc1Cl + Cl	chlorination of the aromatic ring	-99.1
COc1coc(O)n1 + ClCl -> Oc1nc(OCCl)co1 + Cl	chlorination of a saturated carbon	-125.5
CCCC(=O)CCl + O -> CCCC(O)(O)CCl	hydration of the carbonyl group	-31.3
CCCC(=O)CCl + C#N -> CCCC(O)(C#N)CCl	addition of hydrogen cyanide to the carbonyl group	-51.5